# Computed conformers of O=CN(CC1CC1)CC1CC1 (isolated molecules, atoms numbered as in the SMILES, hydrogens last, ±0.4 kJ/mol)

conformer  shape                                                                                        energy above the lowest (kJ/mol)
1          O1-C2-N3-C4 176°; C2-N3-C4-C5 119°; N3-C4-C5-C6 90°; C2-N3-C8-C9 102°; N3-C8-C9-C10 -147°    0.00
2          O1-C2-N3-C4 176°; C2-N3-C4-C5 115°; N3-C4-C5-C6 93°; C2-N3-C8-C9 90°; N3-C8-C9-C10 88°       1.84
3          O1-C2-N3-C4 -179°; C2-N3-C4-C5 105°; N3-C4-C5-C6 -151°; C2-N3-C8-C9 99°; N3-C8-C9-C10 -150°  2.09
4          O1-C2-N3-C4 -1°; C2-N3-C4-C5 92°; N3-C4-C5-C6 -150°; C2-N3-C8-C9 -119°; N3-C8-C9-C10 76°     2.35
5          O1-C2-N3-C4 1°; C2-N3-C4-C5 93°; N3-C4-C5-C6 87°; C2-N3-C8-C9 109°; N3-C8-C9-C10 -81°        3.43